## Enthalpies of isomers, calculated (isolated molecules, 298.15 K)

### C11H9NO2 (±0.01 eV)

isomer: enthalpy above the lowest of these (eV)
N#C[C@@H]1C[C@@H](c2ccccc2)C(=O)O1: 0.000
N#C[C@@H]1C[C@H](c2ccccc2)C(=O)O1: 0.029

### C3H5BrFN (±0.007 eV)

FC[C@@H]1C[N@@]1Br: 0.000
FC[C@@H]1C[N@]1Br: 0.067

### C8H7NO2S (±0.01 eV)

O=[N+]([O-])c1ccc(/C=C/S)cc1: 0.000
O=[N+]([O-])c1ccc(/C=C\S)cc1: 0.032

### C12H11FO2 (±0.011 eV)

C=CO[C@@H](/C=C/C=O)c1ccc(F)cc1: 0.000
C=CO[C@@H](/C=C\C=O)c1ccc(F)cc1: 0.084

### C13H24O4S (±0.03 eV)

CC[C@@](C)(C(=O)OC)[C@@H]1CCC[C@H](S(C)(=O)=O)C1: 0.000
CC[C@@H]1C[C@@H](C(=O)OC)[C@H](S(C)(=O)=O)C[C@@H]1CC: 0.024
CO[C@@H]1CC[C@@H]2[C@@H](S(C)(=O)=O)CC[C@]2(OC)CC1: 1.319

### C4H10BrPS (±0.014 eV)

CP(C)[C@@H](Br)CS: 0.000
CP(C)C[C@@H](S)Br: 0.096